**Calculated isomers (gas phase, 298.15 K, ±0.01 eV)**

C8H15O3P

isomer	ΔH relative to the lowest isomer listed (eV)
CP(C)(=O)[C@@H]1CCC[C@H]1C(=O)O	0.000
CP(C)(=O)[C@@H]1CCC[C@@H]1C(=O)O	0.130

C7H11NO4S

isomer	ΔH relative to the lowest isomer listed (eV)
COC[C@@H]1C(=O)NC(=O)[C@H]1[S@](C)=O	0.000
COC[C@@H]1C(=O)NC(=O)[C@H]1[S@@](C)=O	0.033
COC[C@@H]1C(=O)NC(=O)[C@@H]1[S@@](C)=O	0.095
COC[C@@H]1C(=O)NC(=O)[C@@H]1[S@](C)=O	0.109

C5H12NP

isomer	ΔH relative to the lowest isomer listed (eV)
CP(C)/C=C/CN	0.000
CP(C)/C=C\CN	0.059

C8H18FNOSSi

isomer	ΔH relative to the lowest isomer listed (eV)
C[Si](C)(C)CCO[C@@H]1CN[C@@H](F)S1	0.000
C[Si](C)(C)CCO[C@@H]1CN[C@H](F)S1	0.081

C8H13NO3

isomer	ΔH relative to the lowest isomer listed (eV)
C=CC/C(=N\CCC(=O)O)OC	0.000
C=CC/C(=N/CCC(=O)O)OC	0.197

C9H17N5S

isomer	ΔH relative to the lowest isomer listed (eV)
NN[C@@H](Cc1nncs1)[C@H]1CCCNC1	0.000
NN[C@@H](Cc1nncs1)[C@@H]1CCCNC1	0.038

C11H19NS

isomer	ΔH relative to the lowest isomer listed (eV)
C1CC[C@@H]2SC[C@@H]3NCC[C@@H]3[C@@H]2C1	0.000
C1CC[C@@H]2SC[C@@H]3NCC[C@H]3[C@H]2C1	0.172
C1CC[C@@H]2SC[C@@H]3NCC[C@H]3[C@@H]2C1	0.173

C7H17BNO4PS3

isomer	ΔH relative to the lowest isomer listed (eV)
C[P@@]([C@@H](N)S(C)(=O)=O)[C@@H]1SCS[C@]1(C)B(O)O	0.000
C[P@@]([C@@H](N)S(C)(=O)=O)[C@@H]1SCS[C@@]1(C)B(O)O	0.050
C[P@@]([C@H]1SCS[C@]1(C)B(O)O)[C@@H](N)S(C)(=O)=O	0.098
C[P@@]([C@@H]1SCS[C@@]1(C)B(O)O)[C@H](N)S(C)(=O)=O	0.106